## Enthalpies of homolysis (calculated, gas phase, 298.15 K, machine-learned potential, ±0.6 kcal/mol)

### CS(=O)(=O)c1cccc(CCN)c1

| bond | radicals formed | enthalpy of homolysis (kcal/mol) |
| --- | --- | --- |
| C-S | [CH3] (methyl radical) + NCCc1cccc([S](=O)=O)c1 | 71.7 |
| C-S | C[S](=O)=O + NCCc1c[c]ccc1 | 83.3 |
| C-C | CS(=O)(=O)c1c[c]ccc1 + [CH2]CN | 104.9 |
| C-C | [CH2]c1cccc(S(C)(=O)=O)c1 + [CH2]N | 71.6 |
| C-N | [CH2]Cc1cccc(S(C)(=O)=O)c1 + [NH2] (amino radical) | 87.0 |
| C-H | [CH2]S(=O)(=O)c1cccc(CCN)c1 + [H] (hydrogen atom) | 104.3 |
| C-H | CS(=O)(=O)c1[c]ccc(CCN)c1 + [H] (hydrogen atom) | 114.6 |
| C-H | CS(=O)(=O)c1c[c]cc(CCN)c1 + [H] (hydrogen atom) | 113.0 |
| C-H | CS(=O)(=O)c1cc[c]c(CCN)c1 + [H] (hydrogen atom) | 113.3 |
| C-H | CS(=O)(=O)c1cccc([CH]CN)c1 + [H] (hydrogen atom) | 89.8 |
| C-H | CS(=O)(=O)c1cccc(C[CH]N)c1 + [H] (hydrogen atom) | 92.0 |
| N-H | CS(=O)(=O)c1cccc(CC[NH])c1 + [H] (hydrogen atom) | 100.2 |
| C-H | CS(=O)(=O)c1[c]c(CCN)ccc1 + [H] (hydrogen atom) | 114.1 |

### CS(=O)(=O)c1cccc(CCO)c1

| bond | radicals formed | enthalpy of homolysis (kcal/mol) |
| --- | --- | --- |
| C-S | [CH3] (methyl radical) + O=[S](=O)c1cccc(CCO)c1 | 71.8 |
| C-S | C[S](=O)=O + OCCc1c[c]ccc1 | 82.9 |
| C-C | CS(=O)(=O)c1c[c]ccc1 + [CH2]CO | 104.6 |
| C-C | [CH2]c1cccc(S(C)(=O)=O)c1 + [CH2]O | 75.7 |
| C-O | [CH2]Cc1cccc(S(C)(=O)=O)c1 + [OH] (hydroxyl radical) | 95.4 |
| C-H | [CH2]S(=O)(=O)c1cccc(CCO)c1 + [H] (hydrogen atom) | 104.3 |
| C-H | CS(=O)(=O)c1[c]ccc(CCO)c1 + [H] (hydrogen atom) | 114.7 |
| C-H | CS(=O)(=O)c1c[c]cc(CCO)c1 + [H] (hydrogen atom) | 113.1 |
| C-H | CS(=O)(=O)c1cc[c]c(CCO)c1 + [H] (hydrogen atom) | 113.1 |
| C-H | CS(=O)(=O)c1cccc([CH]CO)c1 + [H] (hydrogen atom) | 90.0 |
| C-H | CS(=O)(=O)c1cccc(C[CH]O)c1 + [H] (hydrogen atom) | 95.6 |
| O-H | CS(=O)(=O)c1cccc(CC[O])c1 + [H] (hydrogen atom) | 105.7 |
| C-H | CS(=O)(=O)c1[c]c(CCO)ccc1 + [H] (hydrogen atom) | 114.2 |